# Reaction energies, calculated (gas phase, 298.15 K, machine-learned potential, ±4 kJ/mol)

reaction	ΔH (kJ/mol)	ΔG (kJ/mol)
C=CCOCC=C + Cc1ccc(C#N)cc1 -> C=CCOCC=Cc1ccc(C#N)cc1 + methane (C)	-28	-15
CC(Br)COCC=Cc1ccc(C#N)cc1 -> C=CCOCC=Cc1ccc(C#N)cc1 + hydrogen bromide (Br)	86	41